# Tautomeric equilibria (computed, isolated molecules, 298.15 K, ±2 kJ/mol)

tautomer A	tautomer B	ΔH (A to B) (kJ/mol)	ΔG (A to B) (kJ/mol)
O=CC(O)C(=O)OCC1CC1	O=C(OCC1CC1)C(O)=CO	-11.0	-8.3
O=CC(O)C(=O)OCC1CC1	O=CC(O)=C(O)OCC1CC1	40.6	42.7
O=CC(O)C(=O)OCC1CC1	O=CC(=O)C(O)OCC1CC1	76.4	75.0
O=CC(O)C(=O)OCC1CC1	O=C(CO)C(=O)OCC1CC1	2.2	2.5